Calculated reaction enthalpies from bond strengths (gas phase, 298.15 K, bond dissociation enthalpies in kJ/mol, from a machine-learned potential, ±3 kJ/mol)

COC(=O)C1CCC(Cc2ccccc2)CC1 + hydrogen chloride, Cl -> chloromethane, CCl + O=C(O)C1CCC(Cc2ccccc2)CC1
Broken: C-O in COC(=O)C1CCC(Cc2ccccc2)CC1 364.0, Cl-H in hydrogen chloride, Cl 431.1
Formed: C-Cl in chloromethane, CCl 349.7, O-H in O=C(O)C1CCC(Cc2ccccc2)CC1 455.8
ΔH = 795.1 - 805.5 = -10.4 kJ/mol